# Enthalpies of isomers, calculated (gas phase, 298.15 K)

## C9H10ClNS (±0.2 kcal/mol)

isomer	relative enthalpy (kcal/mol)
CS[C@H]1N[C@@H]1c1ccc(Cl)cc1	0.0
CS[C@H]1N[C@H]1c1ccc(Cl)cc1	1.7

## C9H14ClN3O (±0.6 kcal/mol)

isomer	relative enthalpy (kcal/mol)
CC(C)(C)n1cc(Cl)c(C(N)=O)c1N	0.0
CC(C)(C)c1nc(CN)c(Cl)nc1O	12.2
NC[C@H]1CC[C@H](Cl)Oc2[nH]cnc2C1	25.0
CN1CC[C@H]2OCNC[C@@]2(Cl)[C@@H]1C#N	36.3
CC(=O)CC(C)(C)c1c(Cl)nnn1C	41.1
CC(C)(C)Nc1cncc(NO)c1Cl	56.3
C[C@H]1CCc2nnoc2[C@@]1(Cl)N(C)C	60.4

## C14H28N2OSi (±0.3 kcal/mol)

isomer	relative enthalpy (kcal/mol)
C[Si](C)(C)[C@H]1CC[C@H](C(=O)N[C@H]2CCCNC2)C1	0.0
C[Si](C)(C)[C@H]1CC[C@@H](C(=O)N[C@H]2CCCNC2)C1	0.3
C[Si](C)(C)[C@H]1CC[C@@H](C(=O)N[C@@H]2CCCNC2)C1	0.4
C[Si](C)(C)[C@H]1CC[C@H](C(=O)N[C@@H]2CCCNC2)C1	0.6